Bonds broken and formed (computed, gas phase, 298.15 K, bond dissociation enthalpies in kcal/mol, ±0.4 kcal/mol)

O=C(O)OC[SiH3] + hydrogen ([H][H]) → OC[SiH3] + formic acid (O=CO); broken O-C in O=C(O)OC[SiH3] 94.1, H-H in hydrogen ([H][H]) 104.1; formed O-H in OC[SiH3] 97.1, C-H in formic acid (O=CO) 98.4; ΔH 198.2 - 195.5 = 2.7 kcal/mol